Reaction enthalpies from bond strengths (calculated, gas phase, 298.15 K, bond dissociation enthalpies in kJ/mol, from a machine-learned potential, ±2 kJ/mol):

O=C(O)c1cscc1F + [H][H] -> O=Cc1cscc1F + O; broken C-O in O=C(O)c1cscc1F 455.8, H-H in [H][H] 435.4; formed C-H in O=Cc1cscc1F 381.7, O-H in O 496.4; ΔH 891.2 - 878.1 = 13.1 kJ/mol